Calculated forces (±0.009 eV/Å), one bond to hydrogen stretched or pressed. Atoms in the order of the SMILES, hydrogens last

| molecule | bond | relaxed length (Å) | length (Å) | force on H, away from its neighbour (eV/Å) | energy above the relaxed shape (eV) |
| --- | --- | --- | --- | --- | --- |
| C=C(C)CC#CC=O | C1–H10 | 1.081 | 1.297 | -4.200 | 0.557 |